Proton affinities (computed, isolated molecules, 298.15 K, ±0.03 eV)

NC(=O)n1nc(C=O)c(OCc2nn[nH]n2)c1C(=NO)OB(O)O:

ion formed                                         atom  proton affinity (eV)
NC(=O)n1nc(C=O)c(OCc2nn[nH]n2)c1C(=[NH+]O)OB(O)O   N     9.669
NC(=O)n1nc(C=O)c(OCc2n[nH]n[nH+]2)c1C(=NO)OB(O)O   N     9.399
NC(=O)n1nc(C=O)c(OCc2nn[nH][nH+]2)c1C(=NO)OB(O)O   N     9.043
NC(=[OH+])n1nc(C=O)c(OCc2nn[nH]n2)c1C(=NO)OB(O)O   O     8.814
NC(=O)n1[nH+]c(C=O)c(OCc2nn[nH]n2)c1C(=NO)OB(O)O   N     8.796
NC(=O)n1nc(C=[OH+])c(OCc2nn[nH]n2)c1C(=NO)OB(O)O   O     8.600
NC(=O)n1nc(C=O)c(OCc2n[nH][nH+]n2)c1C(=NO)OB(O)O   N     8.235
NC(=O)n1nc(C=O)c(OCc2nn[nH]n2)c1C(=N[OH2+])OB(O)O  O     7.946

C=C(C)C(=N)CO:

ion formed          atom  proton affinity (eV)
C=C(C)C(=[NH2+])CO  N     9.864